Geometry and vibrations, computed (isolated molecules, Å, at the energy minimum):

N#Cc1ccc([C@H]2CC[C@H](C#N)CC2)cc1, C14H14N2:

30
N#Cc1ccc([C@H]2CC[C@H](C#N)CC2)cc1
H -1.8130 -0.7977 -2.5131
C 0.3081 -0.4935 1.0666
H -1.5217 -0.5669 0.0124
C 0.5328 -1.6165 3.2034
H 2.0780 0.5270 0.3872
H -0.0394 1.6438 -2.9176
H 0.1092 -2.2162 3.9957
H 3.4373 -0.0887 2.3433
N -2.5769 1.7643 -4.7563
N 3.2939 -1.8428 5.3486
H -1.6956 2.8388 -1.5225
H -1.2550 -1.6000 2.0302
C -1.0144 1.1831 -2.7337
C -0.5308 -0.1223 -0.1288
C -0.7151 1.3935 -0.2469
H -0.3961 -0.7217 -3.5473
H -1.1520 1.7851 0.6723
C -0.2281 -1.2661 2.0962
H 0.2647 1.8674 -0.3582
H 1.0519 -0.2782 -1.5839
C 0.0478 -0.6847 -1.4306
C -1.5945 1.7573 -1.4364
C -0.8297 -0.3347 -2.6257
H -2.5985 1.3502 -1.2947
C 1.6369 -0.0732 1.1717
C 2.4102 -0.4150 2.2700
H 0.1541 -1.7672 -1.3510
C 2.6526 -1.5508 4.4294
C -1.8741 1.5166 -3.8717
C 1.8575 -1.1908 3.2914

Vibrational wavenumbers, cm⁻¹: 32, 44, 56, 119, 121, 167, 168, 221, 230, 261, 303, 347, 408, 419, 440, 473, 484, 513, 548, 548, 556, 575, 656, 747, 747, 795, 800, 850, 854, 855, 908, 913, 953, 972, 987, 990, 1039, 1045, 1062, 1076, 1117, 1117, 1140, 1166, 1199, 1222, 1225, 1248, 1263, 1281, 1309, 1320, 1331, 1337, 1338, 1362, 1371, 1380, 1404, 1407, 1448, 1486, 1492, 1496, 1507, 1547, 1611, 1660, 2281, 2291, 3012, 3025, 3030, 3032, 3040, 3046, 3084, 3087, 3098, 3101, 3181, 3183, 3208, 3209
Zero-point energy: 6.755 eV
Entropy at 298.15 K (vibrations below 60 cm^-1 counted as 60): 491.3 J/(mol K)
Rotational constants (GHz): 2.402, 0.192, 0.192

COc1ccc(-c2ccc(C(C)=O)cc2)cc1, C15H14O2:

31
COc1ccc(-c2ccc(C(C)=O)cc2)cc1
O 0.7824 1.0403 -4.9403
C -0.7292 0.9848 -3.0334
C -0.3457 -0.5812 3.2791
C -0.0061 -0.0402 0.5392
H -0.0846 -2.0037 6.4378
H 0.1305 1.6728 -6.7279
C -0.8486 0.7520 1.3299
C 0.6626 -1.1060 1.1463
C 0.5138 0.7996 -3.6313
C -0.2803 1.5317 -5.7340
C 1.4133 0.0637 -1.5226
C 0.4982 -1.3719 2.4995
C 0.1719 0.2458 -0.8983
H 1.2993 -1.7454 0.5503
H 1.2645 -1.8209 5.2933
H -1.5771 1.3317 -3.6030
C -0.8858 0.7081 -1.6768
C 1.5863 0.3366 -2.8663
H -1.1034 0.8167 -5.7786
H -1.3546 1.5974 0.8841
C -0.5588 -0.8315 4.7347
C 0.1887 -1.9668 5.3885
H -0.6482 2.4858 -5.3531
H 2.5465 0.2090 -3.3449
H -1.8620 0.8362 -1.2291
H 1.0242 -2.2075 2.9391
C -1.0182 0.4848 2.6774
H -0.0589 -2.9146 4.9110
H -1.6631 1.0975 3.2908
O -1.3179 -0.1338 5.3782
H 2.2604 -0.2712 -0.9395

Vibrational wavenumbers, cm⁻¹: 37, 47, 62, 75, 99, 136, 171, 185, 215, 230, 263, 275, 352, 396, 413, 415, 426, 472, 501, 512, 550, 586, 599, 638, 647, 653, 731, 755, 768, 823, 826, 838, 856, 871, 955, 969, 977, 980, 1004, 1020, 1034, 1044, 1047, 1084, 1100, 1130, 1133, 1183, 1196, 1204, 1213, 1283, 1297, 1305, 1316, 1331, 1342, 1344, 1394, 1428, 1456, 1478, 1480, 1488, 1507, 1517, 1536, 1567, 1603, 1628, 1655, 1662, 1742, 3023, 3047, 3092, 3118, 3160, 3166, 3182, 3183, 3187, 3188, 3203, 3208, 3210, 3221
Zero-point energy: 6.834 eV
Entropy at 298.15 K (vibrations below 60 cm^-1 counted as 60): 515.9 J/(mol K)
Rotational constants (GHz): 2.093, 0.165, 0.156

FC(F)(F)O/C=C/C=C/C=C\Cc1ccccc1, C14H13F3O:

31
FC(F)(F)O/C=C/C=C/C=C\Cc1ccccc1
F -6.0757 -3.7609 0.0242
C 0.3213 1.9223 1.2520
F -5.1880 -5.4151 -1.0338
H 1.4484 0.8598 -1.1251
H -1.6753 2.0163 0.6602
H 5.4117 2.1291 -2.1429
H 3.1961 1.2557 -2.8212
C 4.6489 1.9486 -1.3990
H 5.8673 2.5918 0.2466
F -5.5522 -3.5462 -2.0427
C 2.4213 1.2279 -0.8237
H -3.0808 0.1572 0.0605
C 3.4029 1.4572 -1.7794
H -4.5745 -1.7472 -0.5588
C 4.9040 2.2077 -0.0583
C -2.2681 -0.5365 0.2512
H -0.2728 -0.7529 0.8481
C -1.0798 -0.0531 0.6637
H -1.7420 -2.6579 0.2267
H 0.3585 3.0027 1.3297
H 1.4356 0.1335 1.6392
H 4.1217 2.1747 1.9408
C -2.5339 -1.9416 0.0467
H 1.9691 1.5380 2.5362
C -0.8351 1.3607 0.8605
C 3.9186 1.9733 0.8967
C -5.1704 -4.1063 -0.8930
O -3.9235 -3.7423 -0.5392
C 1.6019 1.2082 1.5625
C -3.7258 -2.3837 -0.3548
C 2.6704 1.4792 0.5265

Vibrational wavenumbers, cm⁻¹: 9, 12, 22, 43, 55, 72, 108, 118, 154, 214, 216, 253, 281, 317, 342, 392, 411, 442, 466, 472, 493, 513, 583, 612, 625, 628, 659, 704, 710, 750, 755, 807, 844, 860, 878, 907, 922, 926, 937, 978, 988, 1004, 1007, 1014, 1020, 1050, 1099, 1123, 1160, 1172, 1175, 1200, 1208, 1213, 1223, 1239, 1265, 1285, 1305, 1322, 1332, 1337, 1340, 1364, 1367, 1446, 1485, 1491, 1532, 1632, 1639, 1652, 1689, 1713, 3045, 3089, 3144, 3145, 3162, 3168, 3170, 3171, 3182, 3186, 3195, 3207, 3213
Zero-point energy: 6.488 eV
Entropy at 298.15 K (vibrations below 60 cm^-1 counted as 60): 559.6 J/(mol K)
Rotational constants (GHz): 1.158, 0.095, 0.091